Computed positions (Å), relaxed molecules. Atoms in the order of the SMILES, hydrogens last

# CS/C=C\C=C/C(=O)O

Positions:
C1 -1.174 1.608 3.332
S2 -0.909 1.702 1.553
C3 -0.693 0.008 1.207
C4 -0.120 -0.493 0.093
C5 0.486 0.339 -0.919
C6 0.973 -0.053 -2.113
C7 0.940 -1.434 -2.619
O8 0.489 -2.409 -2.069
O9 1.506 -1.505 -3.847
H10 -1.424 2.612 3.664
H11 -0.275 1.273 3.841
H12 -2.006 0.943 3.555
H13 -1.113 -0.666 1.943
H14 -0.115 -1.562 -0.053
H15 0.567 1.395 -0.685
H16 1.421 0.673 -2.774
H17 1.444 -2.431 -4.110

Double bonds: C3=C4, C5=C6, C7=O8

# FC(F)(F)O[C@H]1C[C@H]1[C@H]1CO1

Positions:
F1 0.534 1.797 -2.900
C2 -0.290 1.623 -1.887
F3 -1.482 2.137 -2.220
F4 0.155 2.344 -0.851
O5 -0.359 0.312 -1.619
C6 -1.184 -0.027 -0.523
C7 -0.981 -1.398 0.013
C8 -0.560 -0.202 0.831
C9 0.894 0.051 1.043
C10 1.747 -0.971 1.649
O11 1.804 -0.701 0.247
H12 -2.183 0.377 -0.596
H13 -0.169 -1.948 -0.439
H14 -1.849 -1.965 0.307
H15 -1.185 0.083 1.666
H16 1.178 1.089 1.164
H17 1.307 -1.926 1.909
H18 2.627 -0.676 2.206

# O=C(O)C/C=C/C=C/C=C/c1ccc(F)cc1

Positions:
O1 -5.193 2.490 -2.865
C2 -5.205 3.109 -1.835
O3 -5.838 4.293 -1.705
C4 -4.575 2.681 -0.537
C5 -3.584 1.578 -0.706
C6 -2.371 1.587 -0.137
C7 -1.408 0.516 -0.268
C8 -0.202 0.527 0.334
C9 0.767 -0.535 0.219
C10 1.955 -0.512 0.855
C11 2.997 -1.535 0.810
C12 4.137 -1.370 1.603
C13 5.161 -2.310 1.612
C14 5.031 -3.426 0.810
F15 6.011 -4.344 0.806
C16 3.921 -3.630 0.006
C17 2.910 -2.683 0.010
H18 -6.243 4.479 -2.562
H19 -4.130 3.552 -0.055
H20 -5.404 2.366 0.106
H21 -3.889 0.739 -1.321
H22 -2.073 2.440 0.466
H23 -1.689 -0.334 -0.883
H24 0.070 1.379 0.950
H25 0.495 -1.377 -0.407
H26 2.175 0.348 1.479
H27 4.222 -0.489 2.225
H28 6.041 -2.185 2.224
H29 3.864 -4.516 -0.608
H30 2.048 -2.839 -0.621

Double bonds: O1=C2, C5=C6, C7=C8, C9=C10
Aromatic bonds: C11:C12, C11:C17, C12:C13, C13:C14, C14:C16, C16:C17

# C#CC(=O)CC1CC1

Positions:
C1 -3.024 -2.315 0.619
C2 -1.935 -1.809 0.740
C3 -0.631 -1.163 0.856
O4 0.278 -1.693 1.454
C5 -0.526 0.193 0.198
C6 0.855 0.772 0.250
C7 1.832 0.421 -0.832
C8 1.244 1.805 -0.767
H9 -3.976 -2.776 0.526
H10 -0.869 0.090 -0.835
H11 -1.259 0.842 0.688
H12 1.268 0.886 1.242
H13 1.486 -0.234 -1.619
H14 2.866 0.294 -0.558
H15 0.508 2.074 -1.511
H16 1.885 2.613 -0.452

Double bond: C3=O4
Triple bond: C1#C2